Reaction thermochemistry, computed (isolated molecules, 298.15 K, machine-learned potential, ±0.03 eV):

reaction,ΔH (eV),Gibbs energy of reaction (eV),log10 K
C#CC1CCCC(OP(=O)(O)O)C1 + ClCl = C#CC1CCCC(OP(=O)(O)O)C1Cl + Cl,-1.284,-1.280,21.6
FC(F)(F)Oc1ncns1 + ClCl = FC(F)(F)Oc1nc(Cl)ns1 + Cl,-1.157,-1.135,19.2
CC(CF)C(C)(C)C + ClCl = CC(C(F)Cl)C(C)(C)C + Cl,-1.345,-1.312,22.2
CC(C)(C)C(O)S + C = CC(C)C + CC(O)S,0.183,0.097,-1.6